Conformers (computed, gas phase, atoms numbered as in the SMILES, hydrogens last, machine-learned potential, ±0.1 kcal/mol)

C=CCCCF

conformer: shape | energy above the lowest (kcal/mol)
1: C1-C2-C3-C4 -115°; C2-C3-C4-C5 68°; C3-C4-C5-F6 63° | 0.00
2: C1-C2-C3-C4 -118°; C2-C3-C4-C5 -178°; C3-C4-C5-F6 63° | 0.26
3: C1-C2-C3-C4 0°; C2-C3-C4-C5 -179°; C3-C4-C5-F6 -62° | 0.47
4: C1-C2-C3-C4 112°; C2-C3-C4-C5 62°; C3-C4-C5-F6 59° | 0.73
5: C1-C2-C3-C4 10°; C2-C3-C4-C5 73°; C3-C4-C5-F6 64° | 1.13

C=CCCCOC

1: C1-C2-C3-C4 -116°; C2-C3-C4-C5 67°; C3-C4-C5-O6 63°; C4-C5-O6-C7 -179° | 0.00
2: C1-C2-C3-C4 118°; C2-C3-C4-C5 179°; C3-C4-C5-O6 -63°; C4-C5-O6-C7 179° | 0.30
3: C1-C2-C3-C4 -118°; C2-C3-C4-C5 -177°; C3-C4-C5-O6 -62°; C4-C5-O6-C7 179° | 0.39
4: C1-C2-C3-C4 1°; C2-C3-C4-C5 178°; C3-C4-C5-O6 63°; C4-C5-O6-C7 -179° | 0.55
5: C1-C2-C3-C4 -120°; C2-C3-C4-C5 65°; C3-C4-C5-O6 176°; C4-C5-O6-C7 -179° | 0.70

C=CCCCOC(C)=O

1: C1-C2-C3-C4 -118°; C2-C3-C4-C5 64°; C3-C4-C5-O6 62°; C4-C5-O6-C7 -180°; C5-O6-C7-C8 179° | 0.00
2: C1-C2-C3-C4 -116°; C2-C3-C4-C5 65°; C3-C4-C5-O6 59°; C4-C5-O6-C7 83°; C5-O6-C7-C8 -179° | 0.10
3: C1-C2-C3-C4 -119°; C2-C3-C4-C5 -179°; C3-C4-C5-O6 64°; C4-C5-O6-C7 -178°; C5-O6-C7-C8 180° | 0.29
4: C1-C2-C3-C4 -116°; C2-C3-C4-C5 -177°; C3-C4-C5-O6 -64°; C4-C5-O6-C7 179°; C5-O6-C7-C8 180° | 0.32
5: C1-C2-C3-C4 -119°; C2-C3-C4-C5 -180°; C3-C4-C5-O6 60°; C4-C5-O6-C7 83°; C5-O6-C7-C8 -180° | 0.44